# Bonds broken and formed (calculated, gas phase, 298.15 K, bond dissociation enthalpies in kJ/mol, ±3 kJ/mol)

CN(C)CC(=O)C(=O)CCc1ccccc1 + Cl -> ClCc1ccccc1 + CC(=O)C(=O)CN(C)C; broken C-C in CN(C)CC(=O)C(=O)CCc1ccccc1 300.4, Cl-H in Cl 431.1; formed C-Cl in ClCc1ccccc1 299.6, C-H in CC(=O)C(=O)CN(C)C 399.0; ΔH 731.5 - 698.6 = 32.9 kJ/mol

CN(C)CC(=O)C(=O)Cc1ccc(Cl)cc1 + Cl -> O=C(CCl)C(=O)Cc1ccc(Cl)cc1 + CNC; broken C-N in CN(C)CC(=O)C(=O)Cc1ccc(Cl)cc1 296.0, Cl-H in Cl 431.1; formed C-Cl in O=C(CCl)C(=O)Cc1ccc(Cl)cc1 307.8, N-H in CNC 392.6; ΔH 727.1 - 700.4 = 26.7 kJ/mol

COC(=O)CC(=O)C(=O)CCC#N + O -> COC(=O)O + CC(=O)C(=O)CCC#N; broken C-C in COC(=O)CC(=O)C(=O)CCC#N 358.8, O-H in O 496.4; formed C-O in COC(=O)O 468.3, C-H in CC(=O)C(=O)CCC#N 397.8; ΔH 855.2 - 866.1 = -10.9 kJ/mol